Calculated bond strengths (gas phase, 298.15 K, some bonds left out, machine-learned potential, ±0.5 kcal/mol)

C#CCCC(O)C1CO1:

{"bond": "C-C", "radicals_formed": "C#C[CH2] + [CH2]C(O)C1CO1", "bond_dissociation_enthalpy_kcal_per_mol": 80.3}
{"bond": "C-C", "radicals_formed": "C#CC[CH2] + O[CH]C1CO1", "bond_dissociation_enthalpy_kcal_per_mol": 85.8}
{"bond": "C-H", "radicals_formed": "C#C[CH]CC(O)C1CO1 + hydrogen atom, [H]", "bond_dissociation_enthalpy_kcal_per_mol": 89.7}
{"bond": "C-H", "radicals_formed": "C#CCC[C](O)C1CO1 + hydrogen atom, [H]", "bond_dissociation_enthalpy_kcal_per_mol": 92.5}
{"bond": "C-C", "radicals_formed": "C#CCC[CH]O + [CH]1CO1", "bond_dissociation_enthalpy_kcal_per_mol": 93.8}
{"bond": "C-O", "radicals_formed": "C#CCC[CH]C1CO1 + hydroxyl radical, [OH]", "bond_dissociation_enthalpy_kcal_per_mol": 95.6}
{"bond": "C-H", "radicals_formed": "C#CC[CH]C(O)C1CO1 + hydrogen atom, [H]", "bond_dissociation_enthalpy_kcal_per_mol": 101.9}
{"bond": "C-H", "radicals_formed": "C#CCCC(O)[C]1CO1 + hydrogen atom, [H]", "bond_dissociation_enthalpy_kcal_per_mol": 103.8}
{"bond": "C-H", "radicals_formed": "C#CCCC(O)C1[CH]O1 + hydrogen atom, [H]", "bond_dissociation_enthalpy_kcal_per_mol": 105.0}
{"bond": "O-H", "radicals_formed": "C#CCCC([O])C1CO1 + hydrogen atom, [H]", "bond_dissociation_enthalpy_kcal_per_mol": 108.8}
{"bond": "C-C", "radicals_formed": "[C]#C + [CH2]CC(O)C1CO1", "bond_dissociation_enthalpy_kcal_per_mol": 125.8}
{"bond": "C-H", "radicals_formed": "[C]#CCCC(O)C1CO1 + hydrogen atom, [H]", "bond_dissociation_enthalpy_kcal_per_mol": 133.1}

FC=CCF:

{"bond": "C-H", "radicals_formed": "F[CH]C=CF + hydrogen atom, [H]", "bond_dissociation_enthalpy_kcal_per_mol": 85.7}
{"bond": "C-F", "radicals_formed": "[CH2]C=CF + fluorine atom, [F]", "bond_dissociation_enthalpy_kcal_per_mol": 96.7}
{"bond": "C-C", "radicals_formed": "[CH]=CF + [CH2]F", "bond_dissociation_enthalpy_kcal_per_mol": 105.2}
{"bond": "C-H", "radicals_formed": "F[C]=CCF + hydrogen atom, [H]", "bond_dissociation_enthalpy_kcal_per_mol": 112.9}
{"bond": "C-H", "radicals_formed": "FC=[C]CF + hydrogen atom, [H]", "bond_dissociation_enthalpy_kcal_per_mol": 113.5}
{"bond": "C-F", "radicals_formed": "fluorine atom, [F] + [CH]=CCF", "bond_dissociation_enthalpy_kcal_per_mol": 124.1}

CN(C)CC(=O)CF:

{"bond": "C-N", "radicals_formed": "C[N]C + [CH2]C(=O)CF", "bond_dissociation_enthalpy_kcal_per_mol": 70.9}
{"bond": "C-H", "radicals_formed": "CN(C)[CH]C(=O)CF + hydrogen atom, [H]", "bond_dissociation_enthalpy_kcal_per_mol": 74.5}
{"bond": "C-C", "radicals_formed": "[CH2]N(C)C + O=[C]CF", "bond_dissociation_enthalpy_kcal_per_mol": 75.1}
{"bond": "C-N", "radicals_formed": "methyl radical, [CH3] + C[N]CC(=O)CF", "bond_dissociation_enthalpy_kcal_per_mol": 78.4}
{"bond": "C-C", "radicals_formed": "CN(C)C[C]=O + [CH2]F", "bond_dissociation_enthalpy_kcal_per_mol": 80.5}
{"bond": "C-H", "radicals_formed": "CN(C)CC(=O)[CH]F + hydrogen atom, [H]", "bond_dissociation_enthalpy_kcal_per_mol": 90.6}
{"bond": "C-H", "radicals_formed": "[CH2]N(C)CC(=O)CF + hydrogen atom, [H]", "bond_dissociation_enthalpy_kcal_per_mol": 93.2}
{"bond": "C-F", "radicals_formed": "[CH2]C(=O)CN(C)C + fluorine atom, [F]", "bond_dissociation_enthalpy_kcal_per_mol": 102.4}

OCC1CCCCC1O:

{"bond": "C-C", "radicals_formed": "[CH2]O + OC1[CH]CCCC1", "bond_dissociation_enthalpy_kcal_per_mol": 88.3}
{"bond": "C-H", "radicals_formed": "OCC1CCCC[C]1O + hydrogen atom, [H]", "bond_dissociation_enthalpy_kcal_per_mol": 93.0}
{"bond": "C-H", "radicals_formed": "O[CH]C1CCCCC1O + hydrogen atom, [H]", "bond_dissociation_enthalpy_kcal_per_mol": 93.5}
{"bond": "C-O", "radicals_formed": "hydroxyl radical, [OH] + [CH2]C1CCCCC1O", "bond_dissociation_enthalpy_kcal_per_mol": 96.1}
{"bond": "C-O", "radicals_formed": "OCC1[CH]CCCC1 + hydroxyl radical, [OH]", "bond_dissociation_enthalpy_kcal_per_mol": 97.9}
{"bond": "C-H", "radicals_formed": "OC[C]1CCCCC1O + hydrogen atom, [H]", "bond_dissociation_enthalpy_kcal_per_mol": 99.0}
{"bond": "C-H", "radicals_formed": "OCC1[CH]CCCC1O + hydrogen atom, [H]", "bond_dissociation_enthalpy_kcal_per_mol": 99.0}
{"bond": "C-H", "radicals_formed": "OCC1CC[CH]CC1O + hydrogen atom, [H]", "bond_dissociation_enthalpy_kcal_per_mol": 99.3}
{"bond": "C-H", "radicals_formed": "OCC1C[CH]CCC1O + hydrogen atom, [H]", "bond_dissociation_enthalpy_kcal_per_mol": 99.7}
{"bond": "C-H", "radicals_formed": "OCC1CCC[CH]C1O + hydrogen atom, [H]", "bond_dissociation_enthalpy_kcal_per_mol": 100.1}
{"bond": "O-H", "radicals_formed": "[O]C1CCCCC1CO + hydrogen atom, [H]", "bond_dissociation_enthalpy_kcal_per_mol": 105.6}
{"bond": "O-H", "radicals_formed": "[O]CC1CCCCC1O + hydrogen atom, [H]", "bond_dissociation_enthalpy_kcal_per_mol": 105.8}

CN1CCN(C=O)CC1:

{"bond": "C-N", "radicals_formed": "methyl radical, [CH3] + O=CN1CC[N]CC1", "bond_dissociation_enthalpy_kcal_per_mol": 81.2}
{"bond": "C-H", "radicals_formed": "CN1[CH]CN(C=O)CC1 + hydrogen atom, [H]", "bond_dissociation_enthalpy_kcal_per_mol": 93.1}
{"bond": "C-H", "radicals_formed": "[CH2]N1CCN(C=O)CC1 + hydrogen atom, [H]", "bond_dissociation_enthalpy_kcal_per_mol": 93.5}
{"bond": "C-H", "radicals_formed": "CN1CCN([C]=O)CC1 + hydrogen atom, [H]", "bond_dissociation_enthalpy_kcal_per_mol": 94.3}
{"bond": "C-H", "radicals_formed": "CN1C[CH]N(C=O)CC1 + hydrogen atom, [H]", "bond_dissociation_enthalpy_kcal_per_mol": 94.4}
{"bond": "C-N", "radicals_formed": "CN1CC[N]CC1 + formyl radical, [CH]=O", "bond_dissociation_enthalpy_kcal_per_mol": 94.9}

CCC1CNC(NO)C1:

{"bond": "N-O", "radicals_formed": "CCC1CNC([NH])C1 + hydroxyl radical, [OH]", "bond_dissociation_enthalpy_kcal_per_mol": 63.7}
{"bond": "C-N", "radicals_formed": "CCC1C[CH]NC1 + [NH]O", "bond_dissociation_enthalpy_kcal_per_mol": 66.7}
{"bond": "O-H", "radicals_formed": "CCC1CNC(N[O])C1 + hydrogen atom, [H]", "bond_dissociation_enthalpy_kcal_per_mol": 75.1}
{"bond": "N-H", "radicals_formed": "CCC1CNC([N]O)C1 + hydrogen atom, [H]", "bond_dissociation_enthalpy_kcal_per_mol": 80.4}
{"bond": "C-C", "radicals_formed": "ethyl radical, [CH2]C + ONC1C[CH]CN1", "bond_dissociation_enthalpy_kcal_per_mol": 86.1}
{"bond": "C-C", "radicals_formed": "methyl radical, [CH3] + [CH2]C1CNC(NO)C1", "bond_dissociation_enthalpy_kcal_per_mol": 89.2}
{"bond": "C-H", "radicals_formed": "CCC1[CH]NC(NO)C1 + hydrogen atom, [H]", "bond_dissociation_enthalpy_kcal_per_mol": 90.9}
{"bond": "C-H", "radicals_formed": "CCC1CN[C](NO)C1 + hydrogen atom, [H]", "bond_dissociation_enthalpy_kcal_per_mol": 92.7}
{"bond": "N-H", "radicals_formed": "CCC1C[N]C(NO)C1 + hydrogen atom, [H]", "bond_dissociation_enthalpy_kcal_per_mol": 95.0}
{"bond": "C-H", "radicals_formed": "CC[C]1CNC(NO)C1 + hydrogen atom, [H]", "bond_dissociation_enthalpy_kcal_per_mol": 96.3}
{"bond": "C-H", "radicals_formed": "CCC1[CH]C(NO)NC1 + hydrogen atom, [H]", "bond_dissociation_enthalpy_kcal_per_mol": 98.6}
{"bond": "C-H", "radicals_formed": "C[CH]C1CNC(NO)C1 + hydrogen atom, [H]", "bond_dissociation_enthalpy_kcal_per_mol": 99.0}
{"bond": "C-H", "radicals_formed": "[CH2]CC1CNC(NO)C1 + hydrogen atom, [H]", "bond_dissociation_enthalpy_kcal_per_mol": 101.8}

O=C=C(CF)CB(O)O:

{"bond": "C-H", "radicals_formed": "O=C=C([CH]B(O)O)CF + hydrogen atom, [H]", "bond_dissociation_enthalpy_kcal_per_mol": 85.8}
{"bond": "C-C", "radicals_formed": "O=C=[C]CF + [CH2]B(O)O", "bond_dissociation_enthalpy_kcal_per_mol": 88.9}
{"bond": "C-C", "radicals_formed": "O=C=[C]CB(O)O + [CH2]F", "bond_dissociation_enthalpy_kcal_per_mol": 91.9}
{"bond": "C-H", "radicals_formed": "O=C=C([CH]F)CB(O)O + hydrogen atom, [H]", "bond_dissociation_enthalpy_kcal_per_mol": 93.5}
{"bond": "C-B", "radicals_formed": "[CH2]C(=C=O)CF + O[B]O", "bond_dissociation_enthalpy_kcal_per_mol": 95.8}
{"bond": "C-F", "radicals_formed": "[CH2]C(=C=O)CB(O)O + fluorine atom, [F]", "bond_dissociation_enthalpy_kcal_per_mol": 102.2}
{"bond": "O-H", "radicals_formed": "[O]B(O)CC(=C=O)CF + hydrogen atom, [H]", "bond_dissociation_enthalpy_kcal_per_mol": 115.0}
{"bond": "B-O", "radicals_formed": "O=C=C(CF)C[B]O + hydroxyl radical, [OH]", "bond_dissociation_enthalpy_kcal_per_mol": 150.0}

CC(=O)CC(C)=[N+]=[N-]:

{"bond": "C-C", "radicals_formed": "acetyl radical, C[C]=O + [CH2]C(C)=[N+]=[N-]", "bond_dissociation_enthalpy_kcal_per_mol": 53.5}
{"bond": "C-H", "radicals_formed": "CC(=O)[CH]C(C)=[N+]=[N-] + hydrogen atom, [H]", "bond_dissociation_enthalpy_kcal_per_mol": 72.3}
{"bond": "C-H", "radicals_formed": "[CH2]C(CC(C)=O)=[N+]=[N-] + hydrogen atom, [H]", "bond_dissociation_enthalpy_kcal_per_mol": 74.0}
{"bond": "C-C", "radicals_formed": "methyl radical, [CH3] + CC(C[C]=O)=[N+]=[N-]", "bond_dissociation_enthalpy_kcal_per_mol": 84.0}
{"bond": "C-C", "radicals_formed": "CC(=O)C[C]=[N+]=[N-] + methyl radical, [CH3]", "bond_dissociation_enthalpy_kcal_per_mol": 85.6}
{"bond": "C-H", "radicals_formed": "[CH2]C(=O)CC(C)=[N+]=[N-] + hydrogen atom, [H]", "bond_dissociation_enthalpy_kcal_per_mol": 96.0}